Calculated isomers (gas phase, 298.15 K)

C9H12OSi (±0.2 kcal/mol)

| isomer | enthalpy above the lowest of these (kcal/mol) |
| --- | --- |
| Cc1ccc([C@@H]2O[C@H]2[SiH3])cc1 | 0.0 |
| Cc1ccc([C@@H]2O[C@@H]2[SiH3])cc1 | 1.1 |

C2H8N2Si (±0.15 kcal/mol)

| isomer | enthalpy above the lowest of these (kcal/mol) |
| --- | --- |
| N[C@@H]1N[C@H]1[SiH3] | 0.0 |
| N[C@@H]1N[C@@H]1[SiH3] | 0.4 |

C4H6N2O (±0.3 kcal/mol)

| isomer | enthalpy above the lowest of these (kcal/mol) |
| --- | --- |
| CC(=O)NCC#N | 0.0 |
| Cc1coc(N)n1 | 2.5 |
| Nc1ccc(O)[nH]1 | 10.7 |
| N/C=C\C=N\C=O | 15.0 |
| COC(=N)CC#N | 17.7 |
| OCc1cc[nH]n1 | 18.0 |
| N#C[C@@H](O)/C=C/N | 24.1 |
| COc1cn[nH]c1 | 31.4 |
| COCC(=N)C#N | 34.1 |
| CC(=O)CC=[N+]=[N-] | 42.9 |
| C[C@@H](CC#N)N=O | 57.1 |
| N#CCCCN=O | 59.5 |

C12H16BrN (±0.2 kcal/mol)

| isomer | enthalpy above the lowest of these (kcal/mol) |
| --- | --- |
| Br[C@@H]1CCC[C@@H](Cc2ccccc2)N1 | 0.0 |
| Br[C@@H]1CCC[C@H](Cc2ccccc2)N1 | 5.1 |

C9H11F3N2O6 (±0.3 kcal/mol)

| isomer | enthalpy above the lowest of these (kcal/mol) |
| --- | --- |
| C[C@@H]1CO[C@@H](N)N(C(=O)C(F)(F)F)C1(C(=O)O)C(=O)O | 0.0 |
| C[C@@H]1CO[C@H](N)N(C(=O)C(F)(F)F)C1(C(=O)O)C(=O)O | 3.8 |

C13H20NO2P (±0.3 kcal/mol)

| isomer | enthalpy above the lowest of these (kcal/mol) |
| --- | --- |
| CO/C(Cc1ccc(OC)cc1)=N/CP(C)C | 0.0 |
| CO/C(Cc1ccc(OC)cc1)=N\CP(C)C | 3.9 |

C5H9NO3 (±0.19 kcal/mol)

| isomer | enthalpy above the lowest of these (kcal/mol) |
| --- | --- |
| C/N=C(/CO)OC(C)=O | 0.0 |
| C/N=C(\CO)OC(C)=O | 3.1 |

C10H11FN2O2 (±0.2 kcal/mol)

| isomer | enthalpy above the lowest of these (kcal/mol) |
| --- | --- |
| Nc1ccc(CC(=O)O/N=C\CF)cc1 | 0.0 |
| Nc1ccc(CC(=O)O/N=C/CF)cc1 | 0.4 |